Conformers of CS[C@H]1[C@H](OC(F)(F)F)C[C@@H](C)O[C@H]1C[N+](=O)[O-], calculated (gas phase, atoms numbered as in the SMILES, hydrogens last, machine-learned potential, ±0.4 kJ/mol)

conformer	shape	energy above the lowest (kJ/mol)
1	C1-S2-C3-C4 85°; C3-C4-O5-C6 104°; C4-O5-C6-F7 63°; O13-C14-C15-N16 -67°; C14-C15-N16-O17 134°; S2 on C3 axial; O5 on C4 axial; C12 on C11 equatorial; C15 on C14 equatorial	0.00
2	C1-S2-C3-C4 105°; C3-C4-O5-C6 127°; C4-O5-C6-F7 -61°; O13-C14-C15-N16 -175°; C14-C15-N16-O17 -98°; S2 on C3 axial; O5 on C4 axial; C12 on C11 equatorial; C15 on C14 equatorial	0.61
3	C1-S2-C3-C4 104°; C3-C4-O5-C6 172°; C4-O5-C6-F7 -41°; O13-C14-C15-N16 -175°; C14-C15-N16-O17 -97°; S2 on C3 axial; O5 on C4 axial; C12 on C11 equatorial; C15 on C14 equatorial	4.38
4	C1-S2-C3-C4 -76°; C3-C4-O5-C6 105°; C4-O5-C6-F7 -177°; O13-C14-C15-N16 -64°; C14-C15-N16-O17 -53°; S2 on C3 axial; O5 on C4 axial; C12 on C11 equatorial; C15 on C14 equatorial	7.08